Proton affinities (calculated, gas phase, 298.15 K, ±2 kJ/mol)

CC(C)C(N)C(=O)OCC=O

{"ion_formed": "CC(C)C([NH3+])C(=O)OCC=O", "atom": "N", "proton_affinity_kj_per_mol": 935.6}

CC(=O)Oc1nc(C(F)(F)F)c[nH]1

{"ion_formed": "CC(=O)Oc1[nH]cc(C(F)(F)F)[nH+]1", "atom": "N", "proton_affinity_kj_per_mol": 906.9}

COC(=O)CN(C)C(=O)CCCl

{"ion_formed": "COC(=O)CN(C)C(=[OH+])CCCl", "atom": "O", "proton_affinity_kj_per_mol": 910.7}

CO[SiH2]c1ccc([N+](=O)[O-])cc1

{"ion_formed": "C[OH+][SiH2]c1ccc([N+](=O)[O-])cc1", "atom": "O", "proton_affinity_kj_per_mol": 788.9}

N#CCNC(=O)c1cccc(Cl)c1

{"ion_formed": "N#CCNC(=[OH+])c1cccc(Cl)c1", "atom": "O", "proton_affinity_kj_per_mol": 852.5}

O=[N+]([O-])c1ccnnn1

{"ion_formed": "O=[N+]([O-])c1ccn[nH+]n1", "atom": "N", "proton_affinity_kj_per_mol": 817.4}
{"ion_formed": "O=[N+]([O-])c1ccnn[nH+]1", "atom": "N", "proton_affinity_kj_per_mol": 803.2}
{"ion_formed": "O=[N+]([O-])c1cc[nH+]nn1", "atom": "N", "proton_affinity_kj_per_mol": 802.4}

CP(C)(=O)c1ccc(O)o1

{"ion_formed": "CP(C)(=[OH+])c1ccc(O)o1", "atom": "O", "proton_affinity_kj_per_mol": 930.3}
{"ion_formed": "CP(C)(=O)c1ccc([OH2+])o1", "atom": "O", "proton_affinity_kj_per_mol": 684.8}

CCN1CCC(OC(C)=O)C1

{"ion_formed": "CC[NH+]1CCC(OC(C)=O)C1", "atom": "N", "proton_affinity_kj_per_mol": 993.2}
{"ion_formed": "CCN1CCC(OC(C)=[OH+])C1", "atom": "O", "proton_affinity_kj_per_mol": 847.4}